# Computed conformers of C=CCCC(=O)SCCC (gas phase, atoms numbered as in the SMILES, hydrogens last, ±0.4 kJ/mol)

conformer: shape, relative energy (kJ/mol)
1: C1-C2-C3-C4 -114°; C2-C3-C4-C5 66°; C3-C4-C5-O6 52°; C4-C5-S7-C8 -180°; C5-S7-C8-C9 -100°, 0.0
2: C1-C2-C3-C4 -117°; C2-C3-C4-C5 -66°; C3-C4-C5-O6 -23°; C4-C5-S7-C8 177°; C5-S7-C8-C9 82°, 1.0
3: C1-C2-C3-C4 117°; C2-C3-C4-C5 66°; C3-C4-C5-O6 19°; C4-C5-S7-C8 -176°; C5-S7-C8-C9 81°, 1.9
4: C1-C2-C3-C4 118°; C2-C3-C4-C5 -57°; C3-C4-C5-O6 104°; C4-C5-S7-C8 174°; C5-S7-C8-C9 -81°, 2.1
5: C1-C2-C3-C4 118°; C2-C3-C4-C5 179°; C3-C4-C5-O6 -1°; C4-C5-S7-C8 -179°; C5-S7-C8-C9 82°, 2.3